Computed conformers (isolated molecules, atoms numbered as in the SMILES, hydrogens last, ±0.4 kJ/mol)

C=Cc1ccnc(N)n1

conformer: shape | ΔE (kJ/mol)
1: C1-C2-C3-C4 -178°; N6-C7-N8-H15 -18° | 0.0
2: C1-C2-C3-C4 0°; N6-C7-N8-H15 -18° | 2.8

16
C=Cc1ccnc(N)n1 conformer 1, 0.0 kJ/mol
C -1.061 2.385 1.099
C -0.944 1.826 -0.106
C -0.296 0.529 -0.342
C -0.176 0.025 -1.635
C 0.442 -1.209 -1.771
N 0.915 -1.901 -0.740
C 0.756 -1.319 0.460
N 1.279 -1.987 1.527
N 0.171 -0.147 0.714
H -1.545 3.342 1.223
H -0.669 1.886 1.973
H -1.333 2.326 -0.984
H -0.550 0.569 -2.488
H 0.563 -1.665 -2.746
H 1.489 -2.957 1.383
H 0.957 -1.704 2.433

16
C=Cc1ccnc(N)n1 conformer 2, 2.8 kJ/mol
C -0.779 1.519 2.476
C -0.686 0.351 1.836
C -0.148 0.162 0.482
C 0.347 1.201 -0.308
C 0.806 0.861 -1.566
N 0.802 -0.386 -2.036
C 0.320 -1.308 -1.194
N 0.353 -2.602 -1.619
N -0.164 -1.098 0.038
H -1.189 1.567 3.474
H -0.453 2.449 2.033
H -1.022 -0.563 2.308
H 0.369 2.223 0.034
H 1.195 1.617 -2.236
H 0.470 -2.742 -2.605
H -0.223 -3.251 -1.116

S[C@]12OCC[C@H]1CC[C@H]2CSc1ccnc2cscc12

1: H21-S1-C2-O3 -59°; C8-C9-C10-S11 -61°; C9-C10-S11-C12 90°; C10-S11-C12-C13 11° | 0.0
2: H21-S1-C2-O3 -42°; C8-C9-C10-S11 -68°; C9-C10-S11-C12 -74°; C10-S11-C12-C13 -7° | 0.2
3: H21-S1-C2-O3 180°; C8-C9-C10-S11 -69°; C9-C10-S11-C12 -74°; C10-S11-C12-C13 -11° | 1.5
4: H21-S1-C2-O3 -178°; C8-C9-C10-S11 -66°; C9-C10-S11-C12 -179°; C10-S11-C12-C13 1° | 6.2
5: H21-S1-C2-O3 -63°; C8-C9-C10-S11 -169°; C9-C10-S11-C12 62°; C10-S11-C12-C13 -110° | 10.7

CC(=O)OC1=C[C@H]1c1cccs1

1: C1-C2-O4-C5 -178°; C2-O4-C5-C6 0°; C6-C7-C8-C9 22° | 0.0
2: C1-C2-O4-C5 170°; C2-O4-C5-C6 163°; C6-C7-C8-C9 28° | 3.5

C=C[C@H](CC)C[C@H](C=C)Oc1ccccc1

1: C1-C2-C3-C4 -114°; C2-C3-C4-C5 175°; C2-C3-C6-C7 -55°; C3-C6-C7-C8 -58°; C6-C7-C8-C9 -107° | 0.0
2: C1-C2-C3-C4 -117°; C2-C3-C4-C5 176°; C2-C3-C6-C7 -51°; C3-C6-C7-C8 -158°; C6-C7-C8-C9 -115° | 1.7
3: C1-C2-C3-C4 -116°; C2-C3-C4-C5 -65°; C2-C3-C6-C7 176°; C3-C6-C7-C8 176°; C6-C7-C8-C9 106° | 2.4
4: C1-C2-C3-C4 -110°; C2-C3-C4-C5 -62°; C2-C3-C6-C7 -59°; C3-C6-C7-C8 -59°; C6-C7-C8-C9 -107° | 3.1
5: C1-C2-C3-C4 17°; C2-C3-C4-C5 71°; C2-C3-C6-C7 64°; C3-C6-C7-C8 -164°; C6-C7-C8-C9 -116° | 3.5